**Heats of reaction (calculated, isolated molecules, 298.15 K, machine-learned potential, ±2 kJ/mol)**

| reaction | type | reaction enthalpy (kJ/mol) | ΔG (kJ/mol) | log10 K |
| --- | --- | --- | --- | --- |
| CCOO + C[Si](C)(C)C = C[Si](C)(C)CCOO + C | reverse of the exchange of groups with methane | -3 | -1 | 0.3 |